## Tautomers (computed, gas phase, 298.15 K, ±0.4 kcal/mol)

tautomer A: tautomer B; ΔH (A to B) (kcal/mol); ΔG (A to B) (kcal/mol); B at equilibrium (%)
N#CCOC(=O)CCl: N#CCOC(O)=CCl; 21.8; 22.1; <1
N#CCOC(=O)CN: N#CCOC(O)C=N; 19.1; 19.9; <1
N#CCOC(=O)CN: N#CCOC(O)=CN; 25.3; 25.8; <1
N#CCOC(=O)CO: N#CCOC(O)C=O; 15.6; 16.0; <1
N#CCOC(=O)CO: N#CCOC(O)=CO; 25.2; 25.3; <1
NC(=O)CC(=O)OCO: N=C(O)C=C(O)OCO; 24.3; 25.3; <1
NC(=O)CC(=O)OCO: NC(O)=CC(=O)OCO; 5.9; 6.8; <1
NC(=O)CC(=O)OCO: N=C(O)CC(=O)OCO; 12.6; 12.7; <1
NC(=O)CC(=O)OCO: NC(=O)C=C(O)OCO; 9.2; 9.1; <1
NC(=O)CC(=O)OCS: N=C(O)C=C(O)OCS; 30.0; 30.6; <1
NC(=O)CC(=O)OCS: N=C(O)CC(=O)OCS; 12.8; 12.9; <1
NC(=O)CC(=O)OCS: NC(O)=CC(=O)OCS; 8.6; 8.9; <1
NC(=O)COC(=O)CS: NC(=O)COC(O)C=S; 28.5; 28.9; <1
NC(=O)COC(=O)CS: N=C(O)COC(O)C=S; 39.6; 40.0; <1
NC(=O)COC(=O)CS: NC(=O)COC(O)=CS; 21.7; 21.9; <1
NC(=O)COC(=O)CS: NC(O)=COC(=O)CS; 25.8; 25.5; <1
NCC(=O)OCBr: N=CC(O)OCBr; 17.9; 18.7; <1
NCC(=O)OCBr: NC=C(O)OCBr; 24.7; 24.9; <1
NCC(=O)OCC(=O)O: NC=C(O)OCC(=O)O; 24.4; 25.1; <1
NCC(=O)OCC(=O)O: NC=C(O)OC=C(O)O; 47.5; 47.8; <1
NCC(=O)OCC(=O)O: N=CC(O)OCC(=O)O; 21.1; 21.7; <1
NCC(=O)OCC(=O)O: NCC(=O)OC=C(O)O; 25.0; 25.4; <1
NCC(=O)OCCO: N=CC(O)OCCO; 23.1; 24.0; <1
NCC(=O)OCCO: NC=C(O)OCCO; 25.2; 25.7; <1
NCC(=O)OCCl: N=CC(O)OCCl; 16.5; 17.6; <1
NCC(=O)OCCl: NC=C(O)OCCl; 23.0; 23.5; <1
NCC(=O)OCF: NC=C(O)OCF; 23.8; 24.0; <1
NCC(=O)OCF: N=CC(O)OCF; 19.0; 20.0; <1
NCC(=O)OCS: NC=C(O)OCS; 27.3; 26.8; <1
NCC(=O)OCS: N=CC(O)OCS; 21.1; 21.7; <1